**Conformers of CO[C@H]1NCC[C@@H](OC(F)(F)F)[C@H]1[N+](=O)[O-], calculated (gas phase, atoms numbered as in the SMILES, hydrogens last, ±0.4 kJ/mol)**

conformer: shape | relative energy (kJ/mol)
- 1: C1-O2-C3-N4 82°; C6-C7-O8-C9 -95°; C7-O8-C9-F10 60°; C7-C13-N14-O15 158°; O2 on C3 axial; O8 on C7 axial; N14 on C13 equatorial | 0.00
- 2: C1-O2-C3-N4 72°; C6-C7-O8-C9 -95°; C7-O8-C9-F10 60°; C7-C13-N14-O15 -16°; O2 on C3 axial; O8 on C7 axial; N14 on C13 equatorial | 7.70
- 3: C1-O2-C3-N4 95°; C6-C7-O8-C9 -158°; C7-O8-C9-F10 46°; C7-C13-N14-O15 -41°; O2 on C3 axial; O8 on C7 axial; N14 on C13 equatorial | 8.74
- 4: C1-O2-C3-N4 168°; C6-C7-O8-C9 -133°; C7-O8-C9-F10 -58°; C7-C13-N14-O15 37°; O2 on C3 equatorial; O8 on C7 equatorial; N14 on C13 axial | 11.61